Electron affinities of radicals, calculated (gas phase, 298.15 K, machine-learned potential, ±2 kJ/mol):

radical: anion; electron affinity (kJ/mol)
[NH]c1ccc2cc(CO)oc2c1: [NH-]c1ccc2cc(CO)oc2c1; 175.1
[NH]c1cccc(NCC(F)(F)F)c1: [NH-]c1cccc(NCC(F)(F)F)c1; 177.3
COC(=N)Cc1ccc([NH])cc1: COC(=N)Cc1ccc([NH-])cc1; 178.6
Nc1cccc([N]CC(F)(F)F)c1: Nc1cccc([N-]CC(F)(F)F)c1; 198.2
Nc1ccc2cc(C[O])oc2c1: Nc1ccc2cc(C[O-])oc2c1; 220.0
[O]CCC(Cl)CCO: [O-]CCC(Cl)CCO; 282.7
Cc1cc(C(F)(F)F)cc(C(=O)c2ccc3ccccc3c2)c1[O]: Cc1cc(C(F)(F)F)cc(C(=O)c2ccc3ccccc3c2)c1[O-]; 326.6
O=C(O)[CH]C(=O)c1cccc(C(=O)O)c1: O=C(O)[CH-]C(=O)c1cccc(C(=O)O)c1; 344.9
[O]C(=O)CC(=O)c1cccc(C(=O)O)c1: O=C([O-])CC(=O)c1cccc(C(=O)O)c1; 388.4
[O]C(=O)c1cccc(C(=O)CC(=O)O)c1: O=C(O)CC(=O)c1cccc(C(=O)[O-])c1; 406.4